Reaction thermochemistry, calculated (gas phase, 298.15 K, from a machine-learned potential, ±0.03 eV):

| reaction | ΔH (eV) |
| --- | --- |
| CC(CCCc1cccc(Cl)c1)[N+](=O)[O-] + Cl (hydrogen chloride) → CC(CCCc1ccccc1)[N+](=O)[O-] + ClCl (chlorine) | 1.280 |
| O=[N+]([O-])C(CCl)CCCc1ccccc1 + Cl (hydrogen chloride) → CC(CCCc1ccccc1)[N+](=O)[O-] + ClCl (chlorine) | 1.142 |
| CCCC(C)[N+](=O)[O-] + Cc1ccccc1 (toluene) → CC(CCCc1ccccc1)[N+](=O)[O-] + C (methane) | -0.147 |
| CC(CCCc1cccc([N+](=O)[O-])c1)[N+](=O)[O-] + O (water) → CC(CCCc1ccccc1)[N+](=O)[O-] + O[N+](=O)[O-] (nitric acid) | 1.318 |
| COC(=O)C(CCNC(C)=O)CC(F)(F)F + O (water) → CC(=O)NCCC(CC(F)(F)F)C(=O)O + CO (methanol) | 0.217 |
| CC(=O)NCCCCC(F)(F)F + O=C=O (carbon dioxide) → CC(=O)NCCC(CC(F)(F)F)C(=O)O | 0.278 |
| CC(=O)NC(Cl)CC(CC(F)(F)F)C(=O)O + Cl (hydrogen chloride) → CC(=O)NCCC(CC(F)(F)F)C(=O)O + ClCl (chlorine) | 1.301 |
| CNC(=O)C(CCNC(C)=O)CC(F)(F)F + O (water) → CC(=O)NCCC(CC(F)(F)F)C(=O)O + CN (methylamine) | 0.356 |
| CC(=O)C1CCCC(Cl)(Br)O1 + Cl (hydrogen chloride) → CC(=O)C1CCCC(Br)O1 + ClCl (chlorine) | 1.190 |
| CC(=O)C1CCCC(Cl)O1 + Br (hydrogen bromide) → CC(=O)C1CCCC(Br)O1 + Cl (hydrogen chloride) | -0.076 |
| CN=C(C)C1CCCC(Br)O1 + O (water) → CC(=O)C1CCCC(Br)O1 + CN (methylamine) | 0.052 |
| CC1CCCC(Br)O1 + CC=O (acetaldehyde) → CC(=O)C1CCCC(Br)O1 + C (methane) | -0.281 |
| CC(Br)C=CC(F)(F)F → C=CC=CC(F)(F)F + Br (hydrogen bromide) | 0.626 |
| FC(F)(F)C=CC(Br)CBr → C=CC=CC(F)(F)F + BrBr (bromine) | 1.032 |
| FC(F)(F)C1C=CCCC1 → C=CC=CC(F)(F)F + C=C (ethylene) | 1.835 |
| FC(F)(F)C=CC1CC=CCC1 → C=CC=CC(F)(F)F + C=CC=C (1,3-butadiene) | 1.580 |
| COC(CB(O)O)OCCl + Cl (hydrogen chloride) → COC(CB(O)O)OC + ClCl (chlorine) | 1.373 |
| CCB(O)O + COCOC → COC(CB(O)O)OC + C (methane) | -0.475 |
| COC(OC)C(Cl)B(O)O + Cl (hydrogen chloride) → COC(CB(O)O)OC + ClCl (chlorine) | 1.132 |
| CB(O)O + COC(C)OC → COC(CB(O)O)OC + C (methane) | -0.185 |
| CBr (bromomethane) + CC=CP(C)C → CP(C)C=CCBr + C (methane) | -0.135 |
| CP(C)C=CCCl + Br (hydrogen bromide) → CP(C)C=CCBr + Cl (hydrogen chloride) | -0.116 |
| CP(C)CC(Br)CBr → CP(C)C=CCBr + Br (hydrogen bromide) | 0.712 |
| CP(C)C1CC=CCC1CBr → CP(C)C=CCBr + C=CC=C (1,3-butadiene) | 1.665 |
| Cc1c[nH]c(-c2ccccc2)n1 + NC=O (formamide) → NC(=O)c1c[nH]c(-c2ccccc2)n1 + C (methane) | -0.509 |
| NC(=O)c1nc(-c2ccccc2)[nH]c1[N+](=O)[O-] + O (water) → NC(=O)c1c[nH]c(-c2ccccc2)n1 + O[N+](=O)[O-] (nitric acid) | 0.899 |
| N (ammonia) + O=C(O)c1c[nH]c(-c2ccccc2)n1 → NC(=O)c1c[nH]c(-c2ccccc2)n1 + O (water) | -0.156 |
| NC(=O)c1nc(-c2ccccc2)[nH]c1Cl + Cl (hydrogen chloride) → NC(=O)c1c[nH]c(-c2ccccc2)n1 + ClCl (chlorine) | 1.058 |